**Electron affinities of radicals (calculated, isolated molecules, 298.15 K, machine-learned potential, ±0.5 kcal/mol)**

radical: anion; electron affinity (kcal/mol)
[NH]C(=O)C1CCN(N)C1: [NH-]C(=O)C1CCN(N)C1; 69.9
NC(=O)[C]1CCN(N)C1: NC(=O)[C-]1CCN(N)C1; 33.7
[NH]N1CCC(C(N)=O)C1: [NH-]N1CCC(C(N)=O)C1; 16.5
[NH]C(=O)C1CCN(S)C1: [NH-]C(=O)C1CCN(S)C1; 72.3
NC(=O)[C]1CCN(S)C1: NC(=O)[C-]1CCN(S)C1; 36.8
NC(=O)C1CCN([S])C1: NC(=O)C1CCN([S-])C1; 42.2
[NH]C(=O)C1CCN([N+](=O)[O-])C1: [NH-]C(=O)C1CCN([N+](=O)[O-])C1; 80.7
NC(=O)[C]1CCN([N+](=O)[O-])C1: NC(=O)[C-]1CCN([N+](=O)[O-])C1; 46.7
[NH]C(=O)C1CCNC1: [NH-]C(=O)C1CCNC1; 67.2
NC(=O)[C]1CCNC1: NC(=O)[C-]1CCNC1; 31.1
NC(=O)C1CC[N]C1: NC(=O)C1CC[N-]C1; 34.1